## Conformers of CN(C)/C=C/[C@@H]1C[C@H]1C(N)=O (calculated, isolated molecules, atoms numbered as in the SMILES, hydrogens last, from a machine-learned potential, ±0.1 kcal/mol)

conformer: shape | energy above the lowest (kcal/mol)
1: C1-N2-C4-C5 9°; C4-C5-C6-C7 -26°; C7-C8-C9-N10 -149°; C8-C9-N10-H24 -11° | 0.00
2: C1-N2-C4-C5 -8°; C4-C5-C6-C7 -33°; C7-C8-C9-N10 34°; C8-C9-N10-H24 -16° | 2.92
3: C1-N2-C4-C5 147°; C4-C5-C6-C7 108°; C7-C8-C9-N10 30°; C8-C9-N10-H24 171° | 2.92